Electron affinities of radicals (calculated, gas phase, 298.15 K, ±2 kJ/mol)

radical: anion, electron affinity (kJ/mol)
COC(=O)C1CN(C[NH])CCO1: COC(=O)C1CN(C[NH-])CCO1, 124.1
COC(=O)C1CN(C[O])CCO1: COC(=O)C1CN(C[O-])CCO1, 228.3